Bond lengths and angles of CCCOCC(N)=O, calculated (isolated molecules, atoms numbered as in the SMILES, hydrogens last)

{"bond": "C1-C2", "length_angstrom": 1.521}
{"bond": "C2-C3", "length_angstrom": 1.511}
{"bond": "C3-O4", "length_angstrom": 1.417}
{"bond": "O4-C5", "length_angstrom": 1.407}
{"bond": "C5-C6", "length_angstrom": 1.516}
{"bond": "C6-N7", "length_angstrom": 1.349}
{"bond": "C6=O8", "length_angstrom": 1.216}

{"angle": "C1-C2-C3", "value_degrees": 112.8}
{"angle": "C2-C3-O4", "value_degrees": 108.9}
{"angle": "C3-O4-C5", "value_degrees": 112.0}
{"angle": "O4-C5-C6", "value_degrees": 111.2}
{"angle": "C5-C6-N7", "value_degrees": 115.2}
{"angle": "C5-C6-O8", "value_degrees": 120.3}
{"angle": "N7-C6-O8", "value_degrees": 124.5}